# Enthalpies of homolysis of C#Cc1ccc(F)nc1 (calculated, isolated molecules, 298.15 K, ±0.5 kcal/mol)

{"bond": "C-H", "radicals_formed": "C#Cc1[c]nc(F)cc1 + [H]", "enthalpy_of_homolysis_kcal_per_mol": 109.8}
{"bond": "C-H", "radicals_formed": "C#Cc1[c]cc(F)nc1 + [H]", "enthalpy_of_homolysis_kcal_per_mol": 114.2}
{"bond": "C-H", "radicals_formed": "C#Cc1c[c]c(F)nc1 + [H]", "enthalpy_of_homolysis_kcal_per_mol": 115.1}
{"bond": "C-F", "radicals_formed": "C#Cc1cc[c]nc1 + [F]", "enthalpy_of_homolysis_kcal_per_mol": 126.5}
{"bond": "C-H", "radicals_formed": "[C]#Cc1ccc(F)nc1 + [H]", "enthalpy_of_homolysis_kcal_per_mol": 131.6}
{"bond": "C-C", "radicals_formed": "[C]#C + Fc1cc[c]cn1", "enthalpy_of_homolysis_kcal_per_mol": 141.0}